## Computed geometry (gas phase, Å, at the energy minimum)

34
C13H18FNO
H 0.61 1.35 1.14
C 1.00 -2.03 2.39
C -1.88 -1.32 0.01
C -0.67 1.01 -1.30
H 0.14 -2.58 -1.33
C 0.65 1.73 -1.00
F 3.09 -3.04 2.02
H -2.99 2.45 0.65
C 0.38 -2.43 -0.28
C -0.22 -1.61 1.89
H 1.55 0.18 0.21
H 0.43 2.80 -0.90
H -0.94 -1.12 2.54
H 1.14 1.91 -3.11
H -0.45 -0.04 -1.47
C -0.55 -1.80 0.55
H -1.09 1.42 -2.23
H 2.20 1.80 0.50
H -1.30 2.91 0.84
H -2.08 3.10 -0.74
C -2.02 2.48 0.15
H -2.68 -1.93 0.43
H 1.27 -1.88 3.43
H 1.83 0.49 -2.32
C 1.29 1.24 0.29
H 2.34 -3.34 -0.43
C 1.59 1.55 -2.19
C 1.90 -2.64 1.54
H 2.52 2.09 -2.03
C 1.61 -2.85 0.20
H -1.91 -1.43 -1.07
O -2.91 0.28 1.43
N -1.65 1.13 -0.24
C -2.19 0.10 0.46
SMILES: CC(C)CN(C)C(=O)Cc1ccc(F)cc1

34
C13H19NO
H 2.75 0.75 1.72
H 0.92 -1.28 2.49
C -1.49 1.74 2.32
H -0.55 -1.06 -2.72
H -1.56 -0.23 0.04
C 0.65 0.32 -1.61
C -0.71 -0.30 -1.95
C -1.61 0.78 -2.52
O 2.88 -1.42 0.63
C -0.26 1.78 1.67
H -2.30 -1.43 -1.02
C 1.90 -1.79 -1.85
H -0.71 -1.73 -0.30
C 1.94 0.73 1.00
H 1.07 0.76 -2.52
H 0.02 2.67 1.11
H -2.16 2.59 2.27
H 2.86 -2.19 -1.54
C -0.99 -0.48 3.10
H 1.93 -1.51 -2.90
C 2.18 -0.52 0.18
H -2.82 0.56 3.53
C -1.35 -0.96 -0.74
H -1.17 1.25 -3.40
H -1.80 1.56 -1.78
H 0.48 1.13 -0.90
C -1.86 0.60 3.03
C 0.61 0.70 1.72
H -2.58 0.36 -2.82
H 2.01 1.63 0.39
H -1.27 -1.37 3.65
C 0.24 -0.43 2.45
H 1.15 -2.57 -1.72
N 1.60 -0.62 -1.05
SMILES: CC(C)CN(C)C(=O)Cc1ccccc1

21
C6H11NO3
H 2.73 -2.57 -1.01
H 2.18 -0.16 -0.84
H 1.75 1.27 0.72
O -0.80 -1.14 -0.88
C -1.55 1.31 -0.09
C 0.10 -0.42 -0.43
C 1.53 -0.91 -0.38
H 0.43 1.70 1.83
O -2.95 1.49 1.84
C 1.69 -2.25 -1.07
H -2.15 -0.92 0.24
C -2.45 0.78 1.01
H 1.84 -0.97 0.67
H 1.07 -3.01 -0.59
N -0.18 0.82 0.02
H -1.53 2.39 -0.02
C 0.74 1.66 0.78
H 1.40 -2.20 -2.11
H -1.94 1.00 -1.06
H 0.73 2.67 0.38
O -2.65 -0.54 0.99
SMILES: CCC(=O)N(C)CC(=O)O

24
C7H13NO3
H -0.92 -0.84 -2.52
O 1.82 0.06 0.11
H -0.91 1.30 3.71
H 3.31 0.71 -2.08
C 2.44 1.36 -2.23
C -1.24 -0.90 -1.48
H -1.43 -0.04 4.77
H 2.52 1.83 -3.20
C 1.00 -0.10 -0.78
N -0.09 -0.92 -0.60
C -1.49 0.39 3.78
O -1.30 0.82 1.19
H 0.29 1.20 -2.30
C -0.32 -1.35 0.76
H -1.00 -2.19 0.76
H -1.78 -1.84 -1.36
H -1.91 -0.07 -1.26
O -0.94 -0.60 2.90
C 1.16 0.56 -2.14
H 0.62 -1.66 1.21
H 2.47 2.12 -1.46
C -0.90 -0.24 1.61
H 1.12 -0.21 -2.91
H -2.52 0.60 3.51
SMILES: CCC(=O)N(C)CC(=O)OC

26
C8H15NO2
C -0.48 0.38 1.22
H 2.49 -1.81 -0.39
H 0.69 2.87 0.03
C -2.61 0.63 2.53
H -2.91 -0.40 2.32
O 1.31 -0.15 -2.58
H -3.51 1.23 2.65
C 0.78 -2.47 -2.60
H 0.80 -1.86 0.03
O -0.24 -0.60 1.91
H -2.07 0.63 3.47
H 2.35 0.73 -0.38
H -0.23 -2.70 -2.28
H 0.80 -2.37 -3.68
N 0.39 0.79 0.26
H -0.82 2.24 -0.66
C 1.67 0.10 0.18
H 0.71 1.90 -1.46
C -1.76 1.19 1.40
C 1.55 -1.26 -0.48
H -1.49 2.23 1.60
H 1.41 -3.30 -2.29
C 0.23 2.03 -0.49
C 1.22 -1.19 -1.95
H 2.05 -0.03 1.19
H -2.31 1.19 0.46
SMILES: CCC(=O)N(C)CCC(C)=O

23
C6H14N2O
H -3.17 1.31 1.22
H -0.06 1.27 -2.08
H -1.83 1.65 -0.89
C 2.22 -1.10 0.37
H 2.63 -1.22 -0.64
C 1.78 0.35 0.58
C -1.86 0.69 -0.39
H 1.68 1.05 -1.88
C -0.62 0.54 0.47
C -3.13 0.55 0.44
H 1.56 0.51 1.63
H 3.03 -1.30 1.07
O -0.70 0.31 1.67
C 0.70 0.65 -1.61
H 0.58 -1.82 1.36
H -1.83 -0.07 -1.17
H 0.62 -0.37 -1.99
H -3.17 -0.42 0.92
N 1.07 -1.99 0.49
H 2.58 1.02 0.29
N 0.58 0.69 -0.16
H -4.01 0.66 -0.20
H 1.37 -2.96 0.50
SMILES: CCC(=O)N(C)CCN